## Computed reaction thermochemistry (isolated molecules, 298.15 K, ±3 kJ/mol)

| reaction | type | reaction enthalpy (kJ/mol) | Gibbs energy of reaction (kJ/mol) |
| --- | --- | --- | --- |
| CC(=O)NCOC(=O)NCC1CC1 + [H][H] = CC(=O)NCOC(=O)NCC(C)C | opening of the three-membered ring with hydrogen | -159.5 | -125.6 |
| CC(=O)NCOC(=O)NCC1CC1 + C = CC1CC1 + CNC(=O)OCNC(C)=O | exchange of groups with methane | 21.4 | 8.0 |
| CC(=O)NCOC(=O)NCC=O + O = CC(=O)NCO + O=CCNC(=O)O | hydrolysis of the C(=O)-O bond | 7.2 | -4.5 |
| CC(=O)NCOC(=O)NCC=O + NO = CC(=O)NCOC(=O)NCC=NO + O | oxime formation | -51.7 | -48.5 |
| CC(=O)NCOC(=O)NCCc1ccccc1 + ClCl = CC(=O)NCOC(=O)NCCc1cccc(Cl)c1 + Cl | chlorination of the aromatic ring | -128.0 | -121.7 |
| CC(=O)NCOC(=O)NCCc1ccccc1 + C = CC + O=CNCOC(=O)NCCc1ccccc1 | exchange of groups with methane | 40.8 | 37.7 |
| CC(=O)NCOC(=O)NCCl + C = CC + O=CNCOC(=O)NCCl | exchange of groups with methane | 42.9 | 42.1 |
| CC(=O)NCOC(=O)NCCl + O = CC(=O)O + NCOC(=O)NCCl | hydrolysis of the C(=O)-N bond | 16.2 | 10.5 |
| CC(=O)NCOC(=O)NCN(C)C + O = CC(=O)NCOC(=O)O + CN(C)CN | hydrolysis of the C(=O)-N bond | 51.1 | 41.8 |
| CC(=O)NCOC(=O)NCN(C)C + ClCl = CC(=O)NCOC(=O)NCN(C)CCl + Cl | chlorination of a saturated carbon | -137.9 | -135.4 |
| CC(=O)NCOC(=O)NCO + O = CC(=O)NCOC(=O)O + NCO | hydrolysis of the C(=O)-N bond | 48.4 | 40.3 |
| CC(=O)NCOC(=O)NCO + ClCl = CC(=O)NC(Cl)OC(=O)NCO + Cl | chlorination of a saturated carbon | -108.2 | -107.2 |
| CC(=O)NCOC(=O)NCS(C)(=O)=O + O = CC(=O)NCOC(=O)O + CS(=O)(=O)CN | hydrolysis of the C(=O)-N bond | 44.5 | 27.1 |
| CC(=O)NCOC(=O)NCS(C)(=O)=O + O = CC(=O)O + CS(=O)(=O)CNC(=O)OCN | hydrolysis of the C(=O)-N bond | 12.2 | -1.0 |
| CC(=O)NCOC(=O)NCc1ccccc1 + ClCl = CC(=O)NCOC(=O)NC(Cl)c1ccccc1 + Cl | chlorination of a saturated carbon | -123.0 | -123.9 |
| CC(=O)NCOC(=O)NCc1ccccc1 + O[N+](=O)[O-] = CC(=O)NCOC(=O)NCc1ccc([N+](=O)[O-])cc1 + O | nitration of the aromatic ring with nitric acid | -124.1 | -120.9 |